Proton affinities (computed, isolated molecules, 298.15 K, ±3 kJ/mol)

**C#CC1(Br)CON(C(C)=O)C1**

ion formed	atom	proton affinity (kJ/mol)
C#CC1(Br)CON(C(C)=[OH+])C1	O	901

**C#CC1(C(=O)C2NC3COc4ncnnc4C32)CC1**

ion formed	atom	proton affinity (kJ/mol)
C#CC1(C(=O)C2NC3COc4nc[nH+]nc4C32)CC1	N	943
C#CC1(C(=O)C2[NH2+]C3COc4ncnnc4C32)CC1	N	930
C#CC1(C(=O)C2NC3COc4ncn[nH+]c4C32)CC1	N	930
C#CC1(C(=[OH+])C2NC3COc4ncnnc4C32)CC1	O	891
C#CC1(C(=O)C2NC3COc4[nH+]cnnc4C32)CC1	N	886